Vibrations (computed, gas phase, harmonic)

C=C[C@@H](S/C=C/c1ccc(C#N)cc1)C(C)=O, C14H13NOS

Vibrational wavenumbers, cm⁻¹: 17, 29, 36, 56, 72, 90, 111, 125, 134, 164, 176, 198, 229, 246, 267, 305, 380, 406, 407, 432, 465, 488, 551, 553, 561, 586, 646, 656, 726, 734, 758, 816, 842, 848, 868, 874, 889, 944, 952, 968, 983, 986, 990, 1012, 1037, 1049, 1132, 1162, 1181, 1197, 1223, 1231, 1233, 1278, 1312, 1319, 1328, 1328, 1351, 1396, 1440, 1463, 1472, 1487, 1545, 1599, 1648, 1656, 1688, 1763, 2277, 3043, 3077, 3118, 3146, 3155, 3167, 3173, 3184, 3186, 3195, 3210, 3211, 3242
Zero-point energy: 607 kJ/mol
Entropy at 298.15 K (vibrations below 60 cm^-1 counted as 60): 568.9 J/(mol K)
Rotational constants (GHz): 0.956, 0.158, 0.153

C=C[C@@H](S/C=C/c1ccc(C#N)cc1)C1CCC1, C16H17NS

Vibrational wavenumbers, cm⁻¹: 15, 21, 32, 56, 73, 87, 102, 122, 131, 145, 166, 208, 223, 269, 272, 302, 364, 396, 406, 432, 441, 466, 492, 551, 553, 612, 656, 672, 725, 735, 771, 790, 810, 828, 845, 846, 865, 886, 912, 937, 940, 950, 964, 964, 979, 988, 995, 1018, 1037, 1058, 1097, 1130, 1152, 1169, 1196, 1207, 1212, 1222, 1231, 1253, 1258, 1263, 1272, 1274, 1290, 1298, 1313, 1319, 1326, 1349, 1389, 1440, 1460, 1482, 1491, 1517, 1545, 1597, 1645, 1656, 1682, 2276, 3039, 3051, 3056, 3062, 3072, 3120, 3125, 3138, 3140, 3154, 3155, 3161, 3184, 3192, 3209, 3210, 3236
Zero-point energy: 750 kJ/mol
Entropy at 298.15 K (vibrations below 60 cm^-1 counted as 60): 577.9 J/(mol K)
Rotational constants (GHz): 1.172, 0.120, 0.113

C=C[C@@H](S/C=C/c1ccc(C#N)cc1)[N+](=O)[O-], C12H10N2O2S

Vibrational wavenumbers, cm⁻¹: 17, 25, 35, 55, 58, 83, 103, 129, 165, 190, 214, 247, 252, 271, 322, 386, 405, 419, 462, 490, 503, 550, 554, 610, 656, 687, 726, 735, 764, 816, 827, 846, 848, 870, 884, 914, 961, 971, 981, 987, 990, 1007, 1037, 1131, 1180, 1198, 1221, 1230, 1251, 1269, 1272, 1312, 1321, 1327, 1351, 1389, 1440, 1463, 1546, 1600, 1615, 1652, 1656, 1687, 2279, 3136, 3153, 3157, 3184, 3186, 3197, 3199, 3212, 3213, 3250
Zero-point energy: 516 kJ/mol
Entropy at 298.15 K (vibrations below 60 cm^-1 counted as 60): 552.8 J/(mol K)
Rotational constants (GHz): 1.030, 0.154, 0.149

C=C[C@@H](S/C=C\c1ccc(C#N)cc1)[N+](=O)[O-], C12H10N2O2S

Vibrational wavenumbers, cm⁻¹: 15, 25, 41, 59, 67, 80, 102, 120, 147, 214, 225, 239, 269, 279, 382, 392, 407, 411, 490, 504, 546, 559, 599, 620, 655, 688, 692, 708, 756, 757, 790, 843, 852, 857, 881, 910, 959, 966, 978, 982, 990, 1013, 1038, 1136, 1177, 1194, 1207, 1229, 1232, 1242, 1282, 1318, 1320, 1346, 1379, 1396, 1438, 1463, 1544, 1598, 1616, 1644, 1657, 1692, 2280, 3135, 3154, 3161, 3183, 3187, 3197, 3199, 3211, 3213, 3251
Zero-point energy: 517 kJ/mol
Entropy at 298.15 K (vibrations below 60 cm^-1 counted as 60): 549.9 J/(mol K)
Rotational constants (GHz): 1.055, 0.163, 0.152